## Bond lengths and angles of CN(c1ccc([N+](=O)[O-])nc1)c1ccccc1C(C)(C)C (calculated, isolated molecules, atoms numbered as in the SMILES, hydrogens last)

bond: length (Å)
C1-N2: 1.458
N2-C3: 1.382
C3:C4: 1.405
C4:C5: 1.381
C5:C6: 1.387
C6-N7: 1.478
N7=O8: 1.215
N7-O9: 1.227
C6:N10: 1.314
N10:C11: 1.329
N2-C12: 1.438
C12:C13: 1.395
C13:C14: 1.386
C14:C15: 1.387
C15:C16: 1.389
C16:C17: 1.402
C17-C18: 1.534
C18-C19: 1.533
C18-C20: 1.534
C18-C21: 1.531
C11:C3: 1.409
C17:C12: 1.407
C1-H22: 1.085
C1-H23: 1.095
C1-H24: 1.090
C4-H25: 1.080
C5-H26: 1.077
C11-H27: 1.080
C13-H28: 1.083
C14-H29: 1.080
C15-H30: 1.081
C16-H31: 1.078
C19-H32: 1.087
C19-H33: 1.091
C19-H34: 1.091
C20-H35: 1.086
C20-H36: 1.091
C20-H37: 1.091
C21-H38: 1.090
C21-H39: 1.090
C21-H40: 1.090

angle: value (degrees)
C1-N2-C3: 117.8
C1-N2-C12: 114.7
C3-N2-C12: 117.8
N2-C3-C4: 121.6
N2-C3-C11: 121.5
C4-C3-C11: 116.8
C3-C4-C5: 119.6
C4-C5-C6: 117.4
C5-C6-N7: 119.0
C5-C6-N10: 125.0
N7-C6-N10: 116.0
C6-N7-O8: 118.4
C6-N7-O9: 116.3
O8-N7-O9: 125.3